Computed reaction thermochemistry (isolated molecules, 298.15 K, ±0.03 eV)

{"reaction": "CSCC#CCc1ccccc1 + C (methane) = C#CCc1ccccc1 (propargylbenzene) + CCSC", "reaction_enthalpy_ev": 0.249}
{"reaction": "CSCC#CCc1ccccc1 + O[N+](=O)[O-] (nitric acid) = CSCC#CCc1ccccc1[N+](=O)[O-] + O (water)", "reaction_enthalpy_ev": -1.282}
{"reaction": "CSc1cccc(NCC(C)=O)c1 + ClCl (chlorine) = CSc1ccc(Cl)c(NCC(C)=O)c1 + Cl (hydrogen chloride)", "reaction_enthalpy_ev": -1.301}
{"reaction": "CSc1cccc(NCC(C)=O)c1 + C (methane) = CC(C)=O (acetone) + CNc1cccc(SC)c1", "reaction_enthalpy_ev": 0.260}
{"reaction": "COc1cc(C)n[nH]1 + ClCl (chlorine) = COc1[nH]nc(C)c1Cl + Cl (hydrogen chloride)", "reaction_enthalpy_ev": -1.061}
{"reaction": "COc1cc(C)n[nH]1 + O[N+](=O)[O-] (nitric acid) = COc1[nH]nc(C)c1[N+](=O)[O-] + O (water)", "reaction_enthalpy_ev": -1.155}
{"reaction": "CCc1cccc(C(=O)NCS)c1 + O (water) = CCc1cccc(C(=O)O)c1 + NCS", "reaction_enthalpy_ev": 0.210}
{"reaction": "CCc1cccc(C(=O)NCS)c1 + ClCl (chlorine) = CCc1cc(C(=O)NCS)ccc1Cl + Cl (hydrogen chloride)", "reaction_enthalpy_ev": -1.288}
{"reaction": "CC(C)C(O)C=CC(=O)P(C)C + O (water) = CC(C)C(O)CC(O)C(=O)P(C)C", "reaction_enthalpy_ev": -0.415}
{"reaction": "CC(C)C(O)C=CC(=O)P(C)C + Br (hydrogen bromide) = CC(C)C(O)C(Br)CC(=O)P(C)C", "reaction_enthalpy_ev": -0.629}
{"reaction": "CS(=O)(=O)c1ccc(Br)o1 + O[N+](=O)[O-] (nitric acid) = CS(=O)(=O)c1cc([N+](=O)[O-])c(Br)o1 + O (water)", "reaction_enthalpy_ev": -0.962}
{"reaction": "CS(=O)(=O)c1ccc(Br)o1 + ClCl (chlorine) = O=S(=O)(CCl)c1ccc(Br)o1 + Cl (hydrogen chloride)", "reaction_enthalpy_ev": -0.986}
{"reaction": "CC(C)CC(=O)NCCl + O (water) = CC(C)CC(=O)O + NCCl", "reaction_enthalpy_ev": 0.080}
{"reaction": "CC(C)CC(=O)NCCl + ClCl (chlorine) = CC(CCl)CC(=O)NCCl + Cl (hydrogen chloride)", "reaction_enthalpy_ev": -1.269}
{"reaction": "COC(=O)C1OCOO1 + C (methane) = CC1OCOO1 + COC=O (methyl formate)", "reaction_enthalpy_ev": -0.006}
{"reaction": "COC(=O)C1OCOO1 + ClCl (chlorine) = O=C(OCCl)C1OCOO1 + Cl (hydrogen chloride)", "reaction_enthalpy_ev": -1.196}
{"reaction": "COC(=O)CNC(=O)c1cccc(CN)c1 + ClCl (chlorine) = COC(=O)CNC(=O)c1cccc(C(N)Cl)c1 + Cl (hydrogen chloride)", "reaction_enthalpy_ev": -1.450}
{"reaction": "COC(=O)CNC(=O)c1cccc(CN)c1 + O (water) = COC(=O)CN + NCc1cccc(C(=O)O)c1", "reaction_enthalpy_ev": 0.231}
{"reaction": "NCC1CCC(CN)CC1 + ClCl (chlorine) = NCC1CCC(C(N)Cl)CC1 + Cl (hydrogen chloride)", "reaction_enthalpy_ev": -1.577}
{"reaction": "NCC1CCC(CN)CC1 + C (methane) = CC1CCC(CN)CC1 + CN (methylamine)", "reaction_enthalpy_ev": 0.174}
{"reaction": "CS(=O)(=O)c1c[nH]c(F)c1 + ClCl (chlorine) = CS(=O)(=O)c1cc(F)[nH]c1Cl + Cl (hydrogen chloride)", "reaction_enthalpy_ev": -1.030}
{"reaction": "CS(=O)(=O)c1c[nH]c(F)c1 + ClCl (chlorine) = O=S(=O)(CCl)c1c[nH]c(F)c1 + Cl (hydrogen chloride)", "reaction_enthalpy_ev": -1.021}
{"reaction": "CCc1nnon1 + ClCl (chlorine) = CC(Cl)c1nnon1 + Cl (hydrogen chloride)", "reaction_enthalpy_ev": -1.132}
{"reaction": "CCc1nnon1 + C (methane) = CC (ethane) + Cc1nnon1", "reaction_enthalpy_ev": 0.105}